Calculated heats of reaction (isolated molecules, 298.15 K, machine-learned potential, ±0.02 eV)

reaction: type | reaction enthalpy (eV) | Gibbs energy of reaction (eV)
NCN=CCC=O + methane, C → CC=NCN + acetaldehyde, CC=O: exchange of groups with methane | 0.029 | -0.057
NCN=CCCl + methane, C → CC=NCN + chloromethane, CCl: exchange of groups with methane | 0.093 | 0.041
NCN=CC[N+](=O)[O-] + hydrogen, [H][H] → NCNCC[N+](=O)[O-]: hydrogenation of the C=N bond | -0.992 | -0.602